Reaction energies (calculated, isolated molecules, 298.15 K, from a machine-learned potential, ±3 kJ/mol)

reaction	reaction enthalpy (kJ/mol)	Gibbs energy of reaction (kJ/mol)
Cc1cc2cccc(Br)c2[nH]1 + hydrogen chloride, Cl ⇌ Cc1cc2cccc(Cl)c2[nH]1 + hydrogen bromide, Br	6	6
Cc1cc2cccc(Br)c2[nH]1 + nitric acid, O[N+](=O)[O-] ⇌ Cc1cc2ccc([N+](=O)[O-])c(Br)c2[nH]1 + water, O	-106	-100
O=C(CCCc1ccccc1)OO + methane, C ⇌ CCCCc1ccccc1 + performic acid, O=COO	50	37
O=C(CCCc1ccccc1)OO + dimethyl sulfide, CSC ⇌ O=C(O)CCCc1ccccc1 + dimethyl sulfoxide, CS(C)=O	-198	-199
CC(=O)CNC(N)=O + water, O ⇌ CC(O)(O)CNC(N)=O	-32	22
CC(=O)CNC(N)=O + water, O ⇌ CC(=O)CN + NC(=O)O	19	12
CC(=O)CCC=C=CC1CC1 + hydrogen chloride, Cl ⇌ CC(=O)CCC=CC(Cl)C1CC1	-99	-54
CC(=O)CCC=C=CC1CC1 + hydrogen, [H][H] ⇌ CC(=O)CCC=CCC1CC1	-155	-120